Enthalpies of homolysis, computed (gas phase, 298.15 K, some bonds left out, machine-learned potential, ±0.5 kcal/mol)

Nc1c[nH]c(=O)nc1N:

bond	radicals formed	enthalpy of homolysis (kcal/mol)
N-H	[NH]c1c[nH]c(=O)nc1N + [H]	81.5
N-H	NC1=C[N]C(=O)N=C1N + [H]	91.5
N-H	[NH]c1nc(=O)[nH]cc1N + [H]	97.9
C-N	[NH2] + Nc1[c]c[nH]c(=O)n1	104.1
C-N	Nc1[c]nc(=O)[nH]c1 + [NH2]	107.4
C-H	Nc1[c][nH]c(=O)nc1N + [H]	112.4

CC(=O)CC(Br)CCCl:

bond	radicals formed	enthalpy of homolysis (kcal/mol)
C-Br	CC(=O)C[CH]CCCl + [Br]	70.6
C-C	C[C]=O + [CH2]C(Br)CCCl	80.8
C-C	[CH2]C(C)=O + ClCC[CH]Br	83.4
C-Cl	[CH2]CC(Br)CC(C)=O + [Cl]	84.6
C-C	[CH3] + O=[C]CC(Br)CCCl	85.0
C-C	[CH2]C(Br)CC(C)=O + [CH2]Cl	86.7
C-C	CC(=O)C[CH]Br + [CH2]CCl	89.1
C-H	CC(=O)[CH]C(Br)CCCl + [H]	92.0
C-H	CC(=O)CC(Br)[CH]CCl + [H]	96.6
C-H	[CH2]C(=O)CC(Br)CCCl + [H]	96.7
C-H	CC(=O)C[C](Br)CCCl + [H]	97.5
C-H	CC(=O)CC(Br)C[CH]Cl + [H]	97.7

O=C1NC(=O)C(c2ccncc2)C1S:

bond	radicals formed	enthalpy of homolysis (kcal/mol)
C-S	O=C1[CH]C(c2ccncc2)C(=O)N1 + [SH]	67.7
C-H	O=C1NC(=O)C(S)[C]1c1ccncc1 + [H]	82.0
C-H	O=C1NC(=O)C(c2ccncc2)[C]1S + [H]	82.2
S-H	O=C1NC(=O)C(c2ccncc2)C1[S] + [H]	88.9
C-C	O=C1[CH]C(S)C(=O)N1 + [c]1ccncc1	95.7
C-H	O=C1NC(=O)C(c2c[c]ncc2)C1S + [H]	107.6
C-H	O=C1NC(=O)C(c2[c]cncc2)C1S + [H]	112.6

CCN(C(=O)O)C(C)(C)C:

bond	radicals formed	enthalpy of homolysis (kcal/mol)
C-C	CCN([C](C)C)C(=O)O + [CH3]	82.2
C-C	[CH3] + [CH2]N(C(=O)O)C(C)(C)C	83.2
C-N	CC[N]C(=O)O + C[C](C)C	85.3
C-N	[CH2]C + CC(C)(C)[N]C(=O)O	86.4
C-N	CC[N]C(C)(C)C + O=[C]O	93.2
C-H	C[CH]N(C(=O)O)C(C)(C)C + [H]	97.8
C-H	[CH2]CN(C(=O)O)C(C)(C)C + [H]	101.9
C-H	[CH2]C(C)(C)N(CC)C(=O)O + [H]	102.4
C-O	CCN([C]=O)C(C)(C)C + [OH]	105.5
O-H	CCN(C([O])=O)C(C)(C)C + [H]	106.8